Deprotonation enthalpies, calculated (gas phase, 298.15 K, ±3 kJ/mol):

**CN(c1ccc2n[nH]nc2c1)C1(C(Cl)OC(=O)O)CCNS1**

ion formed                                    atom  deprotonation enthalpy (kJ/mol)
CN(c1ccc2n[nH]nc2c1)C1(C(Cl)OC(=O)[O-])CCNS1  O     1345.4
CN(c1ccc2n[n-]nc2c1)C1(C(Cl)OC(=O)O)CCNS1     N     1377.0
CN(c1ccc2n[nH]nc2c1)C1(C(Cl)OC(=O)O)CC[N-]S1  N     1513.0

**C#CCC=C=CCc1ccc(OC)cc1**

ion formed                 atom  deprotonation enthalpy (kJ/mol)
[C-]#CCC=C=CCc1ccc(OC)cc1  C     1557.4

**Nc1ccc(C2=CC3CCC2C3)cc1**

ion formed                   atom  deprotonation enthalpy (kJ/mol)
[NH-]c1ccc(C2=CC3CCC2C3)cc1  N     1509.4